Tautomeric equilibria (calculated, isolated molecules, 298.15 K, ±0.3 to 0.7 kcal/mol)

tautomer A: tautomer B; ΔH (A to B) (kcal/mol); ΔG (A to B) (kcal/mol)
[N-]=[N+]=CC(=O)CN: [N-]=[N+]=CC(O)=CN; 10.8; 11.4
[N-]=[N+]=CC(=O)CN: [N-]=[N+]=CC(O)C=N; 15.3; 15.8
O=C(CF)c1cccc(S)c1: OC(=CF)C1=CC=CC(=S)C1; 30.0; 30.4
O=C(CF)c1cccc(S)c1: OC(=CF)c1cccc(S)c1; 8.0; 8.2
O=C(CF)c1cccc(S)c1: O=C(CF)C1=CC=CC(=S)C1; 23.8; 23.7
CCCC(=O)N(C)Cc1ccco1: CCC=C(O)N(C)Cc1ccco1; 23.7; 24.1
CC(=O)c1ccc2ccc(C3CC3)cc2n1: C=C(O)c1ccc2ccc(C3CC3)cc2n1; 7.6; 8.4
CC(=O)OC(N)C(=O)NCCO: C=C(O)OC(N)=C(O)NCCO; 52.5; 53.4
CC(=O)OC(N)C(=O)NCCO: C=C(O)OC(N)C(O)=NCCO; 39.3; 38.9
CC(=O)OC(N)C(=O)NCCO: C=C(O)OC(N)C(=O)NCCO; 24.8; 25.3
CC(=O)OC(N)C(=O)NCCO: CC(=O)OC(N)C(O)=NCCO; 13.5; 13.6
CC(=O)c1ccnc(C(F)(F)F)n1: C=C(O)c1ccnc(C(F)(F)F)n1; 7.3; 8.1